Electron affinities of radicals, calculated (isolated molecules, 298.15 K, ±0.4 kcal/mol)

radical        anion           electron affinity (kcal/mol)
NC(=O)[CH]C=S  NC(=O)[CH-]C=S  70.1
[NH]C(=O)CC=S  [NH-]C(=O)CC=S  76.9